Calculated bonds broken and formed (gas phase, 298.15 K, bond dissociation enthalpies in kJ/mol, ±2 kJ/mol)

O=C(O)c1ccc(C2CC2)o1 + N → Nc1ccc(C2CC2)o1 + O=CO; broken C-C in O=C(O)c1ccc(C2CC2)o1 477.6, N-H in N 448.6; formed C-N in Nc1ccc(C2CC2)o1 461.6, C-H in O=CO 411.6; ΔH 926.2 - 873.2 = 53.0 kJ/mol

O=C(O)c1ccc(F)o1 + OO → O + O=C(OO)c1ccc(F)o1; broken H-O in O=C(O)c1ccc(F)o1 463.8, O-O in OO 209.5; formed H-O in O 496.4, O-O in O=C(OO)c1ccc(F)o1 191.4; ΔH 673.3 - 687.8 = -14.5 kJ/mol